Geometry and vibrations, computed (isolated molecules, Å, at the energy minimum):

CC(=O)N(CN)[C@H](O)Cc1ccsn1, C8H13N3O2S:

27
C8H13N3O2S
H -0.97 -0.74 -3.23
N -0.93 -1.33 -2.41
H 2.03 1.84 -1.49
C -0.17 -0.83 1.91
S -2.05 -0.34 3.37
H 1.21 2.53 -0.09
C -1.33 -0.53 -1.24
N -1.44 -1.15 2.08
H 1.37 0.46 2.86
C 1.12 2.34 -1.16
H -2.17 0.13 -1.45
O 1.71 -0.96 -1.33
H 1.02 3.28 -1.69
H -0.53 1.15 4.58
C 0.35 0.11 2.85
C -0.09 1.50 -1.48
H 1.56 -1.81 1.13
C 0.61 -1.41 0.77
H 1.06 -1.41 -1.89
H -1.58 -2.09 -2.55
H 0.05 -2.23 0.33
H -1.61 -1.20 -0.43
C 0.95 -0.37 -0.29
N -0.23 0.30 -0.80
O -0.92 1.88 -2.29
H 1.59 0.38 0.16
C -0.61 0.47 3.75

Harmonic vibrations (cm^-1): 33, 39, 63, 74, 95, 120, 193, 207, 220, 237, 285, 333, 360, 396, 436, 480, 484, 524, 558, 611, 628, 642, 679, 691, 732, 751, 774, 841, 853, 895, 898, 935, 962, 974, 1005, 1040, 1050, 1063, 1082, 1089, 1118, 1177, 1219, 1251, 1278, 1306, 1338, 1364, 1383, 1395, 1402, 1434, 1445, 1450, 1478, 1488, 1492, 1499, 1529, 1551, 1647, 1738, 3053, 3073, 3098, 3106, 3128, 3131, 3153, 3173, 3220, 3250, 3492, 3581, 3630
Zero-point energy: 576.6 kJ/mol
Entropy at 298.15 K (vibrations below 60 cm^-1 counted as 60): 497.4 J/(mol K)
Rotational constants (GHz): 0.989, 0.378, 0.369

N#Cc1cnc(-c2ccccc2)cn1, C11H7N3:

21
C11H7N3
H -2.60 0.30 2.72
C 2.62 0.30 -1.73
H 4.58 -0.10 -0.97
H -1.35 -0.32 -1.89
N -2.93 -0.12 -0.60
C 0.79 -0.01 -0.18
C 1.71 -0.37 0.81
N -1.01 0.16 1.42
C -4.66 0.12 1.01
C 1.26 0.33 -1.45
N -5.78 0.18 1.32
H 0.56 0.65 -2.22
H 3.77 -0.70 1.29
C -0.65 0.01 0.13
C -3.26 0.06 0.68
H 2.97 0.58 -2.72
H 1.34 -0.63 1.79
C -1.63 -0.15 -0.86
C -2.31 0.18 1.69
C 3.07 -0.41 0.52
C 3.52 -0.07 -0.75

Harmonic vibrations (cm^-1): 50, 53, 100, 146, 184, 264, 286, 376, 409, 417, 457, 524, 528, 562, 589, 624, 660, 703, 705, 764, 811, 842, 860, 934, 949, 963, 994, 1012, 1016, 1033, 1049, 1072, 1105, 1176, 1198, 1202, 1249, 1293, 1324, 1337, 1352, 1367, 1482, 1504, 1542, 1562, 1610, 1632, 1652, 2286, 3184, 3190, 3192, 3197, 3202, 3210, 3216
Zero-point energy: 407.9 kJ/mol
Entropy at 298.15 K (vibrations below 60 cm^-1 counted as 60): 429.5 J/(mol K)
Rotational constants (GHz): 2.950, 0.328, 0.298